Computed conformers (gas phase, atoms numbered as in the SMILES, hydrogens last, ±0.1 kcal/mol)

O=C(OCCCl)OCC1CC1

| conformer | shape | ΔE (kcal/mol) |
| --- | --- | --- |
| 1 | O1-C2-O3-C4 0°; C2-O3-C4-C5 -77°; O3-C4-C5-Cl6 -63°; O1-C2-O7-C8 5°; C2-O7-C8-C9 93° | 0.00 |
| 2 | O1-C2-O3-C4 0°; C2-O3-C4-C5 77°; O3-C4-C5-Cl6 62°; O1-C2-O7-C8 1°; C2-O7-C8-C9 78° | 0.16 |
| 3 | O1-C2-O3-C4 0°; C2-O3-C4-C5 78°; O3-C4-C5-Cl6 63°; O1-C2-O7-C8 -1°; C2-O7-C8-C9 -180° | 0.40 |
| 4 | O1-C2-O3-C4 -1°; C2-O3-C4-C5 -174°; O3-C4-C5-Cl6 69°; O1-C2-O7-C8 2°; C2-O7-C8-C9 77° | 0.56 |
| 5 | O1-C2-O3-C4 0°; C2-O3-C4-C5 176°; O3-C4-C5-Cl6 -70°; O1-C2-O7-C8 -2°; C2-O7-C8-C9 -179° | 0.85 |

O=C(OCCCl)OCCCO

| conformer | shape | ΔE (kcal/mol) |
| --- | --- | --- |
| 1 | O1-C2-O3-C4 0°; C2-O3-C4-C5 80°; O3-C4-C5-Cl6 175°; O1-C2-O7-C8 1°; C2-O7-C8-C9 -178° | 0.00 |
| 2 | O1-C2-O3-C4 0°; C2-O3-C4-C5 180°; O3-C4-C5-Cl6 180°; O1-C2-O7-C8 1°; C2-O7-C8-C9 -179° | 0.56 |
| 3 | O1-C2-O3-C4 -1°; C2-O3-C4-C5 -77°; O3-C4-C5-Cl6 -63°; O1-C2-O7-C8 -2°; C2-O7-C8-C9 -81° | 0.70 |
| 4 | O1-C2-O3-C4 6°; C2-O3-C4-C5 113°; O3-C4-C5-Cl6 -67°; O1-C2-O7-C8 0°; C2-O7-C8-C9 179° | 0.78 |
| 5 | O1-C2-O3-C4 -1°; C2-O3-C4-C5 81°; O3-C4-C5-Cl6 174°; O1-C2-O7-C8 0°; C2-O7-C8-C9 -179° | 0.82 |